# Conformers (calculated, gas phase, atoms numbered as in the SMILES, hydrogens last, ±0.1 kcal/mol)

## Cc1ccc(C=C=CBr)cc1

{"conformer": "1", "shape": "C4-C5-C6-C7 178°", "delta_e_kcal_per_mol": 0.00}
{"conformer": "2", "shape": "C4-C5-C6-C7 1°", "delta_e_kcal_per_mol": 0.00}

## Cc1ccc(C=C=CC2CC2)cc1

{"conformer": "1", "shape": "C4-C5-C6-C7 -180°; C7-C8-C9-C10 -145°", "delta_e_kcal_per_mol": 0.00}
{"conformer": "2", "shape": "C4-C5-C6-C7 -176°; C7-C8-C9-C10 -145°", "delta_e_kcal_per_mol": 0.04}
{"conformer": "3", "shape": "C4-C5-C6-C7 -180°; C7-C8-C9-C10 -3°", "delta_e_kcal_per_mol": 0.23}

## Cc1ccc(C=C=CCF)cc1

{"conformer": "1", "shape": "C4-C5-C6-C7 -3°; C7-C8-C9-F10 -119°", "delta_e_kcal_per_mol": 0.00}
{"conformer": "2", "shape": "C4-C5-C6-C7 4°; C7-C8-C9-F10 120°", "delta_e_kcal_per_mol": 0.02}
{"conformer": "3", "shape": "C4-C5-C6-C7 -177°; C7-C8-C9-F10 121°", "delta_e_kcal_per_mol": 0.16}
{"conformer": "4", "shape": "C4-C5-C6-C7 2°; C7-C8-C9-F10 119°", "delta_e_kcal_per_mol": 0.16}